Relaxed molecules: calculated positions (Å); atoms in no particular order

{"atoms": ["H", "C", "C", "H", "C", "C", "C", "C", "O", "H", "C", "H", "C", "H", "H", "C", "O", "H", "H", "C", "H", "H", "C", "C", "H", "H", "C", "H", "H", "C"],
 "positions": [[1.692, -1.558, -0.786], [-3.632, -1.1, -0.464], [-2.053, -2.434, 1.385], [3.411, 5.769, 0.997], [3.064, 4.821, 0.67], [1.402, -0.77, -1.468], [1.588, 0.366, 1.158], [-3.377, -2.802, 1.208], [-0.201, -1.098, 0.89], [1.822, -0.349, 1.935], [2.668, 3.749, 0.289], [3.314, 1.477, 1.496], [1.868, -0.669, -2.708], [2.565, -1.405, -3.074], [-5.21, -2.419, 0.148], [0.305, 0.12, 0.415], [0.475, 0.118, -0.991], [1.151, 2.494, -0.437], [-1.419, -2.935, 2.102], [-4.177, -2.133, 0.285], [2.744, 2.143, -1.051], [1.546, 0.127, -3.363], [2.408, 1.385, 0.91], [-1.519, -1.39, 0.633], [-1.881, 0.057, -0.921], [-4.239, -0.581, -1.192], [2.2, 2.434, -0.149], [-3.787, -3.611, 1.797], [-0.426, 0.915, 0.585], [-2.301, -0.721, -0.302]]}

Bonds of each atom but hydrogen, with their lengths:
C2: C20 1.387, H26 1.081, C30 1.393
C3: C8 1.386, H19 1.080, C24 1.393
C5: H4 1.061, C11 1.205
C6: H1 1.082, C13 1.329, O17 1.369
C7: H10 1.082, C16 1.503, C23 1.331
C8: C3 1.386, C20 1.393, H28 1.081
O9: C16 1.402, C24 1.374
C11: C5 1.205, C27 1.463
C13: C6 1.329, H14 1.078, H22 1.080
C16: C7 1.503, O9 1.402, O17 1.416, H29 1.093
O17: C6 1.369, C16 1.416
C20: C2 1.387, C8 1.393, H15 1.081
C23: C7 1.331, H12 1.083, C27 1.505
C24: C3 1.393, O9 1.374, C30 1.390
C27: C11 1.463, H18 1.089, H21 1.093, C23 1.505
C30: C2 1.393, C24 1.390, H25 1.079

Double bonds: C6=C13, C7=C23
Triple bond: C5#C11
Aromatic bonds: C2:C20, C2:C30, C3:C8, C3:C24, C8:C20, C24:C30

C16 [C@@H]: H29, O17, O9 clockwise seen from C7
C23=C7 Z: C27 and C16 on the same side

SMILES: C#CC/C=C\[C@@H](OC=C)Oc1ccccc1

Atoms in the order of the SMILES: C5, C11, C27, C23, C7, C16, O17, C6, C13, O9, C24, C30, C2, C20, C8, C3

---

{"atoms": ["N", "C", "H", "H", "H", "O", "N", "H", "C"],
 "positions": [[0.197, -0.895, 0.28], [0.396, 0.287, 1.096], [1.45, 0.338, 1.357], [-0.867, 1.581, 0.406], [-0.187, 0.151, 2.006], [0.087, 1.498, 0.462], [-0.075, -1.016, -2.138], [-0.996, -1.048, -2.552], [-0.004, -0.895, -0.92]]}

Bonds of each atom but hydrogen, with their lengths:
N1: C2 1.450, C9 1.217
C2: N1 1.450, H3 1.087, H5 1.089, O6 1.401
O6: C2 1.401, H4 0.959
N7: H8 1.010, C9 1.226
C9: N1 1.217, N7 1.226

Double bonds: N1=C9, N7=C9

SMILES: N=C=NCO

Atoms in the order of the SMILES: N7, C9, N1, C2, O6